## Computed bond dissociation enthalpy by substituent (gas phase, 298.15 K, machine-learned potential, ±0.5 kcal/mol)

substituent: molecule | product | bond dissociation enthalpy (kcal/mol)
dimethylamino: CCc1ccc(N(C)C)o1 | CCc1[c]cc(N(C)C)o1 + [H] | 119.3
methyl: CCc1ccc(C)o1 | CCc1[c]cc(C)o1 + [H] | 119.6
benzyl: CCc1ccc(Cc2ccccc2)o1 | CCc1[c]cc(Cc2ccccc2)o1 + [H] | 119.6
acetoxy: CCc1ccc(OC(C)=O)o1 | CCc1[c]cc(OC(C)=O)o1 + [H] | 119.6
phosphonooxy: CCc1ccc(OP(=O)(O)O)o1 | CCc1[c]cc(OP(=O)(O)O)o1 + [H] | 119.8
dimethoxyphosphoryl: CCc1ccc(P(=O)(OC)OC)o1 | CCc1[c]cc(P(=O)(OC)OC)o1 + [H] | 120.0
methoxycarbonyl: CCc1ccc(C(=O)OC)o1 | CCc1[c]cc(C(=O)OC)o1 + [H] | 120.1
nitro: CCc1ccc([N+](=O)[O-])o1 | CCc1[c]cc([N+](=O)[O-])o1 + [H] | 120.4